# Conformers (calculated, isolated molecules, atoms numbered as in the SMILES, hydrogens last, ±0.1 kcal/mol)

## Nc1cccc(C(=O)C[N+](=O)[O-])c1

conformer	shape	relative energy (kcal/mol)
1	H14-N1-C2-C3 26°; C5-C6-C7-O8 179°; C6-C7-C9-N10 180°; C7-C9-N10-O11 89°	0.00
2	H14-N1-C2-C3 -159°; C5-C6-C7-O8 -168°; C6-C7-C9-N10 58°; C7-C9-N10-O11 -136°	0.31
3	H14-N1-C2-C3 25°; C5-C6-C7-O8 13°; C6-C7-C9-N10 55°; C7-C9-N10-O11 48°	0.48
4	H14-N1-C2-C3 156°; C5-C6-C7-O8 1°; C6-C7-C9-N10 180°; C7-C9-N10-O11 -89°	0.81
5	H14-N1-C2-C3 -159°; C5-C6-C7-O8 170°; C6-C7-C9-N10 97°; C7-C9-N10-O11 112°	1.83

## O=[N+]([O-])[C@@H]1CCC[C@@H](C(F)F)C1

conformer	shape	relative energy (kcal/mol)
1	O1-N2-C4-C5 123°; C7-C8-C9-F10 -177°; N2 on C4 axial; C9 on C8 equatorial	0.00
2	O1-N2-C4-C5 70°; C7-C8-C9-F10 67°	5.05
3	O1-N2-C4-C5 59°; C7-C8-C9-F10 -62°	5.75